**Computed conformers (gas phase, atoms numbered as in the SMILES, hydrogens last, ±0.4 kJ/mol)**

NC[C@H]1CCN(C(F)F)O1:

| conformer | shape | ΔE (kJ/mol) |
| --- | --- | --- |
| 1 | H11-N1-C2-C3 174°; N1-C2-C3-C4 -53°; C5-N6-C7-F8 70° | 0.0 |
| 2 | H11-N1-C2-C3 -53°; N1-C2-C3-C4 -56°; C5-N6-C7-F8 71° | 5.0 |
| 3 | H11-N1-C2-C3 56°; N1-C2-C3-C4 -174°; C5-N6-C7-F8 72° | 5.2 |
| 4 | H11-N1-C2-C3 174°; N1-C2-C3-C4 -53°; C5-N6-C7-F8 -62° | 5.3 |

NC[C@H]1CCN[C@H](CNO)C1:

| conformer | shape | ΔE (kJ/mol) |
| --- | --- | --- |
| 1 | H12-N1-C2-C3 67°; N1-C2-C3-C4 62°; N6-C7-C8-N9 62°; C7-C8-N9-O10 64°; C8-N9-O10-H26 126°; C2 on C3 axial; C8 on C7 equatorial | 0.0 |
| 2 | H12-N1-C2-C3 -65°; N1-C2-C3-C4 63°; N6-C7-C8-N9 62°; C7-C8-N9-O10 64°; C8-N9-O10-H26 126°; C2 on C3 axial; C8 on C7 equatorial | 2.3 |
| 3 | H12-N1-C2-C3 -63°; N1-C2-C3-C4 64°; N6-C7-C8-N9 -63°; C7-C8-N9-O10 -95°; C8-N9-O10-H26 128°; C2 on C3 axial; C8 on C7 equatorial | 9.7 |
| 4 | H12-N1-C2-C3 -74°; N1-C2-C3-C4 -63°; N6-C7-C8-N9 65°; C7-C8-N9-O10 176°; C8-N9-O10-H26 122°; C2 on C3 axial; C8 on C7 equatorial | 13.5 |
| 5 | H12-N1-C2-C3 59°; N1-C2-C3-C4 -65°; N6-C7-C8-N9 65°; C7-C8-N9-O10 178°; C8-N9-O10-H26 123°; C2 on C3 axial; C8 on C7 equatorial | 16.6 |

NC[C@H]1CCN[C@@H](Cl)CC1:

| conformer | shape | ΔE (kJ/mol) |
| --- | --- | --- |
| 1 | H11-N1-C2-C3 172°; N1-C2-C3-C4 176° | 0.0 |
| 2 | H11-N1-C2-C3 -64°; N1-C2-C3-C4 66° | 1.1 |
| 3 | H11-N1-C2-C3 61°; N1-C2-C3-C4 178° | 2.0 |
| 4 | H11-N1-C2-C3 173°; N1-C2-C3-C4 -58° | 2.9 |
| 5 | H11-N1-C2-C3 -54°; N1-C2-C3-C4 170° | 10.4 |

NC[C@H]1CCN[C@H](S(N)(=O)=O)O1:

| conformer | shape | ΔE (kJ/mol) |
| --- | --- | --- |
| 1 | H13-N1-C2-C3 67°; N1-C2-C3-C4 180°; N6-C7-S8-N9 -176°; C7-S8-N9-H24 -141°; C2 on C3 equatorial; S8 on C7 axial | 0.0 |
| 2 | H13-N1-C2-C3 85°; N1-C2-C3-C4 -177°; N6-C7-S8-N9 -150°; C7-S8-N9-H24 56°; hydrogen bond N6-H···O11 2.19 Å; hydrogen bond N9-H···N1 2.29 Å | 4.9 |
| 3 | H13-N1-C2-C3 -52°; N1-C2-C3-C4 -61°; N6-C7-S8-N9 176°; C7-S8-N9-H24 -131°; C2 on C3 equatorial; S8 on C7 axial | 5.8 |
| 4 | H13-N1-C2-C3 -168°; N1-C2-C3-C4 69°; N6-C7-S8-N9 -67°; C7-S8-N9-H24 -66°; C2 on C3 axial; S8 on C7 equatorial | 8.5 |
| 5 | H13-N1-C2-C3 64°; N1-C2-C3-C4 177°; N6-C7-S8-N9 -66°; C7-S8-N9-H24 112° | 13.0 |

NC[C@H]1CCN[C@H]1C(=O)O[C@]12C[C@H]1CCNCS2:

| conformer | shape | ΔE (kJ/mol) |
| --- | --- | --- |
| 1 | H19-N1-C2-C3 58°; N1-C2-C3-C4 -179°; N6-C7-C8-O9 20°; C7-C8-O10-C11 -173°; C8-O10-C11-C12 -78° | 0.0 |
| 2 | H19-N1-C2-C3 77°; N1-C2-C3-C4 -180°; N6-C7-C8-O9 -148°; C7-C8-O10-C11 172°; C8-O10-C11-C12 148°; hydrogen bond N16-H···O9 1.96 Å | 0.5 |
| 3 | H19-N1-C2-C3 77°; N1-C2-C3-C4 180°; N6-C7-C8-O9 -150°; C7-C8-O10-C11 171°; C8-O10-C11-C12 143°; hydrogen bond N16-H···O9 1.94 Å | 0.5 |
| 4 | H19-N1-C2-C3 -57°; N1-C2-C3-C4 -178°; N6-C7-C8-O9 -147°; C7-C8-O10-C11 170°; C8-O10-C11-C12 141°; hydrogen bond N16-H···O9 1.94 Å | 3.1 |
| 5 | H19-N1-C2-C3 -62°; N1-C2-C3-C4 69°; N6-C7-C8-O9 13°; C7-C8-O10-C11 -173°; C8-O10-C11-C12 -75°; hydrogen bond N6-H···O9 2.25 Å | 6.6 |

NC[C@H]1CCN[C@H]1C(=O)O[C@]12C[C@@H]1CCNCS2:

| conformer | shape | ΔE (kJ/mol) |
| --- | --- | --- |
| 1 | H19-N1-C2-C3 -85°; N1-C2-C3-C4 -56°; N6-C7-C8-O9 28°; C7-C8-O10-C11 -175°; C8-O10-C11-C12 -84°; hydrogen bond N1-H···O9 2.20 Å | 0.0 |
| 2 | H19-N1-C2-C3 70°; N1-C2-C3-C4 65°; N6-C7-C8-O9 -1°; C7-C8-O10-C11 -177°; C8-O10-C11-C12 -77° | 5.5 |
| 3 | H19-N1-C2-C3 42°; N1-C2-C3-C4 160°; N6-C7-C8-O9 -169°; C7-C8-O10-C11 180°; C8-O10-C11-C12 -81°; hydrogen bond N1-H···O9 2.27 Å | 9.2 |
| 4 | H19-N1-C2-C3 -66°; N1-C2-C3-C4 66°; N6-C7-C8-O9 38°; C7-C8-O10-C11 -176°; C8-O10-C11-C12 -82° | 11.2 |
| 5 | H19-N1-C2-C3 178°; N1-C2-C3-C4 151°; N6-C7-C8-O9 -173°; C7-C8-O10-C11 -180°; C8-O10-C11-C12 -78°; hydrogen bond N1-H···O9 2.26 Å | 12.5 |